Computed reaction energies (isolated molecules, 298.15 K, machine-learned potential, ±2 kJ/mol)

| reaction | type | reaction enthalpy (kJ/mol) |
| --- | --- | --- |
| NCCCC(=O)O + methylamine, CN = CNC(=O)CCCN + water, O | condensation of the acid with methylamine | -30.4 |
| NCCCC(=O)O + methane, C = acetic acid, CC(=O)O + CCCN | exchange of groups with methane | 14.6 |
| NCCCC(=O)O + chlorine, ClCl = NCCC(Cl)C(=O)O + hydrogen chloride, Cl | chlorination of a saturated carbon | -111.1 |
| NCCCC(=O)O + chlorine, ClCl = NCC(Cl)CC(=O)O + hydrogen chloride, Cl | chlorination of a saturated carbon | -128.2 |
| NCCCC(=O)O + methane, C = propionic acid, CCC(=O)O + ethylamine, CCN | exchange of groups with methane | 13.9 |
| NCCCC(=O)O = CCCN + carbon dioxide, O=C=O | loss of carbon dioxide | -23.4 |
| NCCCC(=O)O + methanol, CO = COC(=O)CCCN + water, O | esterification with methanol | -20.5 |
| NCCCC=O + chlorine, ClCl = NC(Cl)CCC=O + hydrogen chloride, Cl | chlorination of a saturated carbon | -152.4 |
| NCCCC=O + chlorine, ClCl = NCC(Cl)CC=O + hydrogen chloride, Cl | chlorination of a saturated carbon | -131.5 |
| NCCCC=O + water, O = NCCCC(O)O | hydration of the carbonyl group | -42.4 |
| NCCCC=O + methanol, CO = COC(O)CCCN | addition of methanol to the carbonyl group | -50.9 |
| NCCCC=O + hydrogen cyanide, C#N = N#CC(O)CCCN | addition of hydrogen cyanide to the carbonyl group | -77.2 |
| NCCCC=O + methylamine, CN = CN=CCCCN + water, O | imine formation with methylamine | -17.3 |
| NCCCC=O + methane, C = CCCC=O + methylamine, CN | exchange of groups with methane | 21.9 |
| NCCCC=O + methane, C = acetaldehyde, CC=O + CCCN | exchange of groups with methane | 14.3 |
| NCCCCC(N)=O + chlorine, ClCl = NCC(Cl)CCC(N)=O + hydrogen chloride, Cl | chlorination of a saturated carbon | -139.0 |
| NCCCCC(N)=O + methane, C = acetamide, CC(N)=O + CCCCN | exchange of groups with methane | 17.1 |
| NCCCCC(N)=O + methane, C = CCC(N)=O + CCCN | exchange of groups with methane | 16.3 |
| NCCCCC(N)=O + water, O = ammonia, N + NCCCCC(=O)O | hydrolysis of the C(=O)-N bond | 4.8 |
| NCCCCC(N)=O + chlorine, ClCl = NCCC(Cl)CC(N)=O + hydrogen chloride, Cl | chlorination of a saturated carbon | -132.4 |
| NCCCCC1CC1 + chlorine, ClCl = NCCC(Cl)CC1CC1 + hydrogen chloride, Cl | chlorination of a saturated carbon | -137.6 |
| NCCCCC1CC1 + methane, C = CCCC1CC1 + ethylamine, CCN | exchange of groups with methane | 10.8 |
| NCCCCC1CC1 + methane, C = methylcyclopropane, CC1CC1 + CCCCN | exchange of groups with methane | 12.5 |
| NCCCCC1CC1 + hydrogen, [H][H] = CC(C)CCCCN | opening of the three-membered ring with hydrogen | -156.0 |
| NCCCCC1CC1 + chlorine, ClCl = NCCCCC1(Cl)CC1 + hydrogen chloride, Cl | chlorination of a saturated carbon | -127.6 |
| NCCCCC1CC1 + hydrogen, [H][H] = CCCCCCCN | opening of the three-membered ring with hydrogen | -150.7 |
| NCCCCC1CCC1 + chlorine, ClCl = NC(Cl)CCCC1CCC1 + hydrogen chloride, Cl | chlorination of a saturated carbon | -154.6 |
| NCCCCC1CCC1 + hydrogen, [H][H] = CCC(C)CCCCN | opening of the four-membered ring with hydrogen | -142.8 |
| NCCCCC1CCC1 + methane, C = CCCCC1CCC1 + methylamine, CN | exchange of groups with methane | 18.1 |
| NCCCCC1CCC1 + methane, C = CCCC1CCC1 + ethylamine, CCN | exchange of groups with methane | 10.6 |
| NCCCCC1CCC1 + chlorine, ClCl = NCCCC(Cl)C1CCC1 + hydrogen chloride, Cl | chlorination of a saturated carbon | -137.7 |
| NCCCCC1CCC1 + hydrogen, [H][H] = CCCCCCCCN | opening of the four-membered ring with hydrogen | -138.6 |
| NCCCCCCl + methane, C = CCCCCCl + methylamine, CN | exchange of groups with methane | 18.0 |
| NCCCCCCl = C=CCCCN + hydrogen chloride, Cl | loss of hydrogen chloride | 61.2 |
| NCCCCCCl + chlorine, ClCl = NCC(Cl)CCCCl + hydrogen chloride, Cl | chlorination of a saturated carbon | -133.7 |
| NCCCCCCl + chlorine, ClCl = NC(Cl)CCCCCl + hydrogen chloride, Cl | chlorination of a saturated carbon | -153.0 |
| NCCCCCCl + methane, C = CCCCCl + ethylamine, CCN | exchange of groups with methane | 10.4 |
| NCCCCCCl + water, O = NCCCCCO + hydrogen chloride, Cl | exchange of chlorine for hydroxyl | 21.1 |
| NCCCCCN + methane, C = 2 CCCN | exchange of groups with methane | 10.4 |
| NCCCCCN + methane, C = CCCCN + ethylamine, CCN | exchange of groups with methane | 10.7 |
| NCCCCCN + chlorine, ClCl = NCCC(Cl)CCN + hydrogen chloride, Cl | chlorination of a saturated carbon | -137.8 |
| NCCCCCN + chlorine, ClCl = NCCCC(Cl)CN + hydrogen chloride, Cl | chlorination of a saturated carbon | -136.8 |
| NCCCCF + methane, C = CCCCF + methylamine, CN | exchange of groups with methane | 18.1 |
| NCCCCF + chlorine, ClCl = NCCCC(F)Cl + hydrogen chloride, Cl | chlorination of a saturated carbon | -135.7 |
| NCCCCF + methane, C = CCCCN + fluoromethane, CF | exchange of groups with methane | 25.9 |
| NCCCCF + chlorine, ClCl = NCC(Cl)CCF + hydrogen chloride, Cl | chlorination of a saturated carbon | -137.2 |
| NCCCCS + chlorine, ClCl = NCCCC(S)Cl + hydrogen chloride, Cl | chlorination of a saturated carbon | -123.7 |
| NCCCCS + methane, C = CCCCS + methylamine, CN | exchange of groups with methane | 18.7 |
| NCCCCS + methane, C = CCCCN + methanethiol, CS | exchange of groups with methane | 15.8 |
| NCCCCS + chlorine, ClCl = NCCC(Cl)CS + hydrogen chloride, Cl | chlorination of a saturated carbon | -134.6 |
| NCCCN[N+](=O)[O-] + chlorine, ClCl = NCCC(Cl)N[N+](=O)[O-] + hydrogen chloride, Cl | chlorination of a saturated carbon | -119.5 |
| NCCCN[N+](=O)[O-] + methane, C = CCCN + CN[N+](=O)[O-] | exchange of groups with methane | 32.5 |
| NCCCN[N+](=O)[O-] + chlorine, ClCl = NC(Cl)CCN[N+](=O)[O-] + hydrogen chloride, Cl | chlorination of a saturated carbon | -141.3 |
| NCCCN[N+](=O)[O-] + methane, C = ethylamine, CCN + CCN[N+](=O)[O-] | exchange of groups with methane | 23.8 |
| O=C(CCCF)OO + dimethyl sulfide, CSC = O=C(O)CCCF + dimethyl sulfoxide, CS(C)=O | oxidation of dimethyl sulfide by the hydroperoxide | -201.5 |
| O=C(CCCF)OO + methane, C = CCC(=O)OO + CCF | exchange of groups with methane | 9.9 |
| O=C(CCCF)OO + hydrogen, [H][H] = O=C(O)CCCF + water, O | reduction of the hydroperoxide with hydrogen | -329.1 |
| O=C(CCCF)OO + methane, C = CCCCF + performic acid, O=COO | exchange of groups with methane | 45.6 |
| O=C(CCCF)OO + chlorine, ClCl = O=C(OO)C(Cl)CCF + hydrogen chloride, Cl | chlorination of a saturated carbon | -103.1 |
| O=C(CCCF)OO + chlorine, ClCl = O=C(CC(Cl)CF)OO + hydrogen chloride, Cl | chlorination of a saturated carbon | -118.3 |
| O=C(O)CCCCCl + chlorine, ClCl = O=C(O)CCCC(Cl)Cl + hydrogen chloride, Cl | chlorination of a saturated carbon | -114.2 |
| O=C(O)CCCCCl + methanol, CO = COC(=O)CCCCCl + water, O | esterification with methanol | -20.3 |
| O=C(O)CCCCCl + chlorine, ClCl = O=C(O)C(Cl)CCCCl + hydrogen chloride, Cl | chlorination of a saturated carbon | -106.8 |
| O=C(O)CCCCCl = C=CCCC(=O)O + hydrogen chloride, Cl | loss of hydrogen chloride | 64.0 |
| O=C(O)CCCCCl + water, O = O=C(O)CCCCO + hydrogen chloride, Cl | exchange of chlorine for hydroxyl | 20.7 |
| O=C(O)CCCCCl + methane, C = CCCCCCl + formic acid, O=CO | exchange of groups with methane | 43.4 |
| O=C(O)CCCCCl + methane, C = CCCCC(=O)O + chloromethane, CCl | exchange of groups with methane | 20.9 |
| O=C(O)CCCCCl + methylamine, CN = CNC(=O)CCCCCl + water, O | condensation of the acid with methylamine | -26.0 |